Proton affinities, calculated (isolated molecules, 298.15 K, ±1.9 kJ/mol)

CCOc1ncno1:

ion formed	atom	proton affinity (kJ/mol)
CCOc1[nH+]cno1	N	866
CCOc1nc[nH+]o1	N	841
CC[OH+]c1ncno1	O	684

CCOc1ncon1:

ion formed	atom	proton affinity (kJ/mol)
CCOc1nco[nH+]1	N	847
CCOc1noc[nH+]1	N	846
CC[OH+]c1ncon1	O	721

CCOc1ncsn1:

ion formed	atom	proton affinity (kJ/mol)
CCOc1nsc[nH+]1	N	888
CCOc1ncs[nH+]1	N	878
CC[OH+]c1ncsn1	O	759

CCOc1nn[nH]n1:

ion formed	atom	proton affinity (kJ/mol)
CCOc1n[nH]n[nH+]1	N	874
CCOc1nn[nH][nH+]1	N	819
CCOc1n[nH][nH+]n1	N	799
CC[OH+]c1nn[nH]n1	O	729